Vibrations of CC(=O)CC/C(=N\O)c1ccco1, C9H11NO3, computed (isolated molecules, harmonic)

Frequencies (harmonic, cm-1): 18, 25, 30, 70, 104, 109, 153, 166, 236, 306, 334, 373, 424, 428, 467, 480, 593, 607, 616, 689, 727, 751, 779, 832, 861, 889, 900, 914, 937, 963, 971, 1029, 1064, 1082, 1101, 1133, 1185, 1193, 1206, 1261, 1301, 1316, 1332, 1391, 1401, 1410, 1428, 1458, 1475, 1487, 1492, 1533, 1624, 1675, 1776, 3032, 3045, 3074, 3100, 3115, 3154, 3164, 3263, 3278, 3294, 3845
Zero-point energy: 499.3 kJ/mol
Entropy at 298.15 K (vibrations below 60 cm^-1 counted as 60): 483.2 J/(mol K)
Rotational constants (GHz): 1.210, 0.461, 0.364